Conformers, calculated (isolated molecules, atoms numbered as in the SMILES, hydrogens last, machine-learned potential, ±0.4 kJ/mol)

Cc1cc(C(F)(F)F)c2cccc(/N=C/c3ncc[nH]3)c2c1:

conformer,shape,relative energy (kJ/mol)
1,C3-C4-C5-F6 120°; C12-C13-N14-C15 45°; N14-C15-C16-N17 -179°,0.00
2,C3-C4-C5-F6 120°; C12-C13-N14-C15 -46°; N14-C15-C16-N17 0°,27.20

Cc1cc(C(F)(F)F)c2cccc(/N=C\c3ncc[nH]3)c2c1:

conformer,shape,relative energy (kJ/mol)
1,C3-C4-C5-F6 0°; C12-C13-N14-C15 87°; N14-C15-C16-N17 177°,0.00
2,C3-C4-C5-F6 120°; C12-C13-N14-C15 90°; N14-C15-C16-N17 176°,0.04
3,C3-C4-C5-F6 -119°; C12-C13-N14-C15 -91°; N14-C15-C16-N17 -175°,0.05

OCc1ccc(C2CC2)cc1:

conformer,shape,relative energy (kJ/mol)
1,H12-O1-C2-C3 52°; O1-C2-C3-C4 53°; C5-C6-C7-C8 148°,0.00
2,H12-O1-C2-C3 54°; O1-C2-C3-C4 -129°; C5-C6-C7-C8 -34°,3.90
3,H12-O1-C2-C3 -175°; O1-C2-C3-C4 -164°; C5-C6-C7-C8 -50°,8.41

N#C/C=C/C=N/c1cccs1:

conformer,shape,relative energy (kJ/mol)
1,C3-C4-C5-N6 -180°; C5-N6-C7-C8 -180°,0.00
2,C3-C4-C5-N6 3°; C5-N6-C7-C8 24°,15.25